# Bond dissociation enthalpies, computed (gas phase, 298.15 K, some bonds left out, from a machine-learned potential, ±0.6 kcal/mol)

## FC(Cc1ccco1)c1ccccc1

{"bond": "C-H", "radicals_formed": "FC(Cc1[c]cco1)c1ccccc1 + hydrogen atom, [H]", "bond_dissociation_enthalpy_kcal_per_mol": 120.3}
{"bond": "C-H", "radicals_formed": "FC(Cc1c[c]co1)c1ccccc1 + hydrogen atom, [H]", "bond_dissociation_enthalpy_kcal_per_mol": 119.9}
{"bond": "C-H", "radicals_formed": "FC(Cc1cc[c]o1)c1ccccc1 + hydrogen atom, [H]", "bond_dissociation_enthalpy_kcal_per_mol": 119.9}
{"bond": "C-C", "radicals_formed": "[CH2]C(F)c1ccccc1 + [c]1ccco1", "bond_dissociation_enthalpy_kcal_per_mol": 114.4}
{"bond": "C-H", "radicals_formed": "FC(Cc1ccco1)c1[c]cccc1 + hydrogen atom, [H]", "bond_dissociation_enthalpy_kcal_per_mol": 113.2}
{"bond": "C-H", "radicals_formed": "FC(Cc1ccco1)c1cc[c]cc1 + hydrogen atom, [H]", "bond_dissociation_enthalpy_kcal_per_mol": 112.9}
{"bond": "C-H", "radicals_formed": "FC(Cc1ccco1)c1c[c]ccc1 + hydrogen atom, [H]", "bond_dissociation_enthalpy_kcal_per_mol": 112.8}
{"bond": "C-C", "radicals_formed": "F[CH]Cc1ccco1 + phenyl radical, [c]1ccccc1", "bond_dissociation_enthalpy_kcal_per_mol": 105.1}
{"bond": "C-F", "radicals_formed": "fluorine atom, [F] + [CH](Cc1ccco1)c1ccccc1", "bond_dissociation_enthalpy_kcal_per_mol": 102.9}
{"bond": "C-H", "radicals_formed": "F[C](Cc1ccco1)c1ccccc1 + hydrogen atom, [H]", "bond_dissociation_enthalpy_kcal_per_mol": 88.8}
{"bond": "C-H", "radicals_formed": "FC([CH]c1ccco1)c1ccccc1 + hydrogen atom, [H]", "bond_dissociation_enthalpy_kcal_per_mol": 86.8}
{"bond": "C-C", "radicals_formed": "F[CH]c1ccccc1 + [CH2]c1ccco1", "bond_dissociation_enthalpy_kcal_per_mol": 65.3}

## CP(C)C1CCCSNC1

{"bond": "C-H", "radicals_formed": "[CH2]P(C)C1CCCSNC1 + hydrogen atom, [H]", "bond_dissociation_enthalpy_kcal_per_mol": 97.2}
{"bond": "C-H", "radicals_formed": "CP(C)C1[CH]CCSNC1 + hydrogen atom, [H]", "bond_dissociation_enthalpy_kcal_per_mol": 95.4}
{"bond": "C-H", "radicals_formed": "CP(C)C1C[CH]CSNC1 + hydrogen atom, [H]", "bond_dissociation_enthalpy_kcal_per_mol": 95.3}
{"bond": "C-H", "radicals_formed": "CP(C)[C]1CCCSNC1 + hydrogen atom, [H]", "bond_dissociation_enthalpy_kcal_per_mol": 91.8}
{"bond": "C-H", "radicals_formed": "CP(C)C1CC[CH]SNC1 + hydrogen atom, [H]", "bond_dissociation_enthalpy_kcal_per_mol": 91.1}
{"bond": "C-H", "radicals_formed": "CP(C)C1[CH]NSCCC1 + hydrogen atom, [H]", "bond_dissociation_enthalpy_kcal_per_mol": 90.2}
{"bond": "N-H", "radicals_formed": "CP(C)C1CCCS[N]C1 + hydrogen atom, [H]", "bond_dissociation_enthalpy_kcal_per_mol": 81.8}
{"bond": "C-P", "radicals_formed": "methyl radical, [CH3] + C[P]C1CCCSNC1", "bond_dissociation_enthalpy_kcal_per_mol": 73.4}
{"bond": "C-P", "radicals_formed": "C[P]C + [CH]1CCCSNC1", "bond_dissociation_enthalpy_kcal_per_mol": 67.3}

## O=C(O)CC(=O)NCS

{"bond": "O-H", "radicals_formed": "[O]C(=O)CC(=O)NCS + hydrogen atom, [H]", "bond_dissociation_enthalpy_kcal_per_mol": 111.8}
{"bond": "C-O", "radicals_formed": "O=[C]CC(=O)NCS + hydroxyl radical, [OH]", "bond_dissociation_enthalpy_kcal_per_mol": 110.5}
{"bond": "N-H", "radicals_formed": "O=C(O)CC(=O)[N]CS + hydrogen atom, [H]", "bond_dissociation_enthalpy_kcal_per_mol": 109.8}
{"bond": "C-N", "radicals_formed": "O=[C]CC(=O)O + [NH]CS", "bond_dissociation_enthalpy_kcal_per_mol": 100.0}
{"bond": "C-N", "radicals_formed": "[NH]C(=O)CC(=O)O + [CH2]S", "bond_dissociation_enthalpy_kcal_per_mol": 93.0}
{"bond": "C-H", "radicals_formed": "O=C(O)[CH]C(=O)NCS + hydrogen atom, [H]", "bond_dissociation_enthalpy_kcal_per_mol": 92.9}
{"bond": "C-H", "radicals_formed": "O=C(O)CC(=O)N[CH]S + hydrogen atom, [H]", "bond_dissociation_enthalpy_kcal_per_mol": 92.1}
{"bond": "C-C", "radicals_formed": "O=[C]O + [CH2]C(=O)NCS", "bond_dissociation_enthalpy_kcal_per_mol": 89.3}
{"bond": "S-H", "radicals_formed": "O=C(O)CC(=O)NC[S] + hydrogen atom, [H]", "bond_dissociation_enthalpy_kcal_per_mol": 88.5}
{"bond": "C-C", "radicals_formed": "[CH2]C(=O)O + O=[C]NCS", "bond_dissociation_enthalpy_kcal_per_mol": 85.4}
{"bond": "C-S", "radicals_formed": "[CH2]NC(=O)CC(=O)O + sulfanyl radical, [SH]", "bond_dissociation_enthalpy_kcal_per_mol": 69.8}

## CC(C)CC(=O)c1cccc(C(N)=O)c1

{"bond": "C-H", "radicals_formed": "CC(C)CC(=O)c1c[c]cc(C(N)=O)c1 + hydrogen atom, [H]", "bond_dissociation_enthalpy_kcal_per_mol": 113.0}
{"bond": "C-H", "radicals_formed": "CC(C)CC(=O)c1[c]ccc(C(N)=O)c1 + hydrogen atom, [H]", "bond_dissociation_enthalpy_kcal_per_mol": 112.0}
{"bond": "C-H", "radicals_formed": "CC(C)CC(=O)c1cc[c]c(C(N)=O)c1 + hydrogen atom, [H]", "bond_dissociation_enthalpy_kcal_per_mol": 111.1}
{"bond": "N-H", "radicals_formed": "CC(C)CC(=O)c1cccc(C([NH])=O)c1 + hydrogen atom, [H]", "bond_dissociation_enthalpy_kcal_per_mol": 110.9}
{"bond": "C-H", "radicals_formed": "CC(C)CC(=O)c1[c]c(C(N)=O)ccc1 + hydrogen atom, [H]", "bond_dissociation_enthalpy_kcal_per_mol": 110.4}
{"bond": "C-H", "radicals_formed": "[CH2]C(C)CC(=O)c1cccc(C(N)=O)c1 + hydrogen atom, [H]", "bond_dissociation_enthalpy_kcal_per_mol": 101.8}
{"bond": "C-C", "radicals_formed": "CC(C)CC(=O)c1c[c]ccc1 + N[C]=O", "bond_dissociation_enthalpy_kcal_per_mol": 100.8}
{"bond": "C-N", "radicals_formed": "CC(C)CC(=O)c1cccc([C]=O)c1 + amino radical, [NH2]", "bond_dissociation_enthalpy_kcal_per_mol": 98.6}
{"bond": "C-C", "radicals_formed": "CC(C)C[C]=O + NC(=O)c1c[c]ccc1", "bond_dissociation_enthalpy_kcal_per_mol": 98.3}
{"bond": "C-H", "radicals_formed": "C[C](C)CC(=O)c1cccc(C(N)=O)c1 + hydrogen atom, [H]", "bond_dissociation_enthalpy_kcal_per_mol": 96.7}
{"bond": "C-H", "radicals_formed": "CC(C)[CH]C(=O)c1cccc(C(N)=O)c1 + hydrogen atom, [H]", "bond_dissociation_enthalpy_kcal_per_mol": 92.0}
{"bond": "C-C", "radicals_formed": "methyl radical, [CH3] + C[CH]CC(=O)c1cccc(C(N)=O)c1", "bond_dissociation_enthalpy_kcal_per_mol": 88.4}
{"bond": "C-C", "radicals_formed": "[CH2]C(C)C + NC(=O)c1cccc([C]=O)c1", "bond_dissociation_enthalpy_kcal_per_mol": 85.2}
{"bond": "C-C", "radicals_formed": "isopropyl radical, C[CH]C + [CH2]C(=O)c1cccc(C(N)=O)c1", "bond_dissociation_enthalpy_kcal_per_mol": 82.7}

## COc1ccc(C=CBr)cc1

{"bond": "C-C", "radicals_formed": "COc1cc[c]cc1 + [CH]=CBr", "bond_dissociation_enthalpy_kcal_per_mol": 116.3}
{"bond": "C-H", "radicals_formed": "COc1[c]cc(C=CBr)cc1 + hydrogen atom, [H]", "bond_dissociation_enthalpy_kcal_per_mol": 112.8}
{"bond": "C-H", "radicals_formed": "COc1c[c]c(C=CBr)cc1 + hydrogen atom, [H]", "bond_dissociation_enthalpy_kcal_per_mol": 111.5}
{"bond": "C-H", "radicals_formed": "COc1ccc(C=[C]Br)cc1 + hydrogen atom, [H]", "bond_dissociation_enthalpy_kcal_per_mol": 109.0}
{"bond": "C-O", "radicals_formed": "methoxy radical, C[O] + BrC=Cc1cc[c]cc1", "bond_dissociation_enthalpy_kcal_per_mol": 102.4}
{"bond": "C-H", "radicals_formed": "COc1ccc([C]=CBr)cc1 + hydrogen atom, [H]", "bond_dissociation_enthalpy_kcal_per_mol": 101.0}
{"bond": "C-H", "radicals_formed": "[CH2]Oc1ccc(C=CBr)cc1 + hydrogen atom, [H]", "bond_dissociation_enthalpy_kcal_per_mol": 97.8}
{"bond": "C-Br", "radicals_formed": "[CH]=Cc1ccc(OC)cc1 + bromine atom, [Br]", "bond_dissociation_enthalpy_kcal_per_mol": 80.0}
{"bond": "C-O", "radicals_formed": "methyl radical, [CH3] + [O]c1ccc(C=CBr)cc1", "bond_dissociation_enthalpy_kcal_per_mol": 62.0}

## O=C(O)C(CC(F)F)c1ccc([N+](=O)[O-])cc1

{"bond": "C-F", "radicals_formed": "O=C(O)C(C[CH]F)c1ccc([N+](=O)[O-])cc1 + fluorine atom, [F]", "bond_dissociation_enthalpy_kcal_per_mol": 120.8}
{"bond": "C-H", "radicals_formed": "O=C(O)C(CC(F)F)c1c[c]c([N+](=O)[O-])cc1 + hydrogen atom, [H]", "bond_dissociation_enthalpy_kcal_per_mol": 115.8}
{"bond": "C-H", "radicals_formed": "O=C(O)C(CC(F)F)c1[c]cc([N+](=O)[O-])cc1 + hydrogen atom, [H]", "bond_dissociation_enthalpy_kcal_per_mol": 113.9}
{"bond": "O-H", "radicals_formed": "[O]C(=O)C(CC(F)F)c1ccc([N+](=O)[O-])cc1 + hydrogen atom, [H]", "bond_dissociation_enthalpy_kcal_per_mol": 111.4}
{"bond": "C-O", "radicals_formed": "O=[C]C(CC(F)F)c1ccc([N+](=O)[O-])cc1 + hydroxyl radical, [OH]", "bond_dissociation_enthalpy_kcal_per_mol": 110.3}
{"bond": "C-H", "radicals_formed": "O=C(O)C([CH]C(F)F)c1ccc([N+](=O)[O-])cc1 + hydrogen atom, [H]", "bond_dissociation_enthalpy_kcal_per_mol": 102.7}
{"bond": "C-H", "radicals_formed": "O=C(O)C(C[C](F)F)c1ccc([N+](=O)[O-])cc1 + hydrogen atom, [H]", "bond_dissociation_enthalpy_kcal_per_mol": 101.7}
{"bond": "C-C", "radicals_formed": "[CH2]C(C(=O)O)c1ccc([N+](=O)[O-])cc1 + F[CH]F", "bond_dissociation_enthalpy_kcal_per_mol": 96.2}
{"bond": "C-C", "radicals_formed": "O=C(O)[CH]CC(F)F + O=[N+]([O-])c1cc[c]cc1", "bond_dissociation_enthalpy_kcal_per_mol": 96.1}
{"bond": "C-H", "radicals_formed": "O=C(O)[C](CC(F)F)c1ccc([N+](=O)[O-])cc1 + hydrogen atom, [H]", "bond_dissociation_enthalpy_kcal_per_mol": 86.1}
{"bond": "C-C", "radicals_formed": "O=[C]O + O=[N+]([O-])c1ccc([CH]CC(F)F)cc1", "bond_dissociation_enthalpy_kcal_per_mol": 78.7}
{"bond": "C-C", "radicals_formed": "O=C(O)[CH]c1ccc([N+](=O)[O-])cc1 + [CH2]C(F)F", "bond_dissociation_enthalpy_kcal_per_mol": 75.6}

## O=C(CC1CC1)NCOc1ccccc1

{"bond": "C-H", "radicals_formed": "O=C(CC1CC1)NCOc1[c]cccc1 + hydrogen atom, [H]", "bond_dissociation_enthalpy_kcal_per_mol": 114.5}
{"bond": "C-H", "radicals_formed": "O=C(CC1CC1)NCOc1cc[c]cc1 + hydrogen atom, [H]", "bond_dissociation_enthalpy_kcal_per_mol": 113.6}
{"bond": "C-H", "radicals_formed": "O=C(CC1CC1)NCOc1c[c]ccc1 + hydrogen atom, [H]", "bond_dissociation_enthalpy_kcal_per_mol": 112.5}
{"bond": "N-H", "radicals_formed": "O=C(CC1CC1)[N]COc1ccccc1 + hydrogen atom, [H]", "bond_dissociation_enthalpy_kcal_per_mol": 109.8}
{"bond": "C-H", "radicals_formed": "O=C(CC1[CH]C1)NCOc1ccccc1 + hydrogen atom, [H]", "bond_dissociation_enthalpy_kcal_per_mol": 108.9}
{"bond": "C-H", "radicals_formed": "O=C(C[C]1CC1)NCOc1ccccc1 + hydrogen atom, [H]", "bond_dissociation_enthalpy_kcal_per_mol": 106.2}
{"bond": "C-O", "radicals_formed": "[O]CNC(=O)CC1CC1 + phenyl radical, [c]1ccccc1", "bond_dissociation_enthalpy_kcal_per_mol": 102.2}
{"bond": "C-N", "radicals_formed": "[NH]C(=O)CC1CC1 + [CH2]Oc1ccccc1", "bond_dissociation_enthalpy_kcal_per_mol": 98.0}
{"bond": "C-N", "radicals_formed": "O=[C]CC1CC1 + [NH]COc1ccccc1", "bond_dissociation_enthalpy_kcal_per_mol": 97.9}
{"bond": "C-H", "radicals_formed": "O=C(CC1CC1)N[CH]Oc1ccccc1 + hydrogen atom, [H]", "bond_dissociation_enthalpy_kcal_per_mol": 96.8}
{"bond": "C-C", "radicals_formed": "[CH2]C(=O)NCOc1ccccc1 + [CH]1CC1", "bond_dissociation_enthalpy_kcal_per_mol": 96.1}
{"bond": "C-H", "radicals_formed": "O=C([CH]C1CC1)NCOc1ccccc1 + hydrogen atom, [H]", "bond_dissociation_enthalpy_kcal_per_mol": 93.6}
{"bond": "C-C", "radicals_formed": "O=[C]NCOc1ccccc1 + [CH2]C1CC1", "bond_dissociation_enthalpy_kcal_per_mol": 86.8}
{"bond": "C-O", "radicals_formed": "[CH2]NC(=O)CC1CC1 + phenoxy radical, [O]c1ccccc1", "bond_dissociation_enthalpy_kcal_per_mol": 63.7}

## C#CCOC(=O)C(N)CC

{"bond": "C-H", "radicals_formed": "[C]#CCOC(=O)C(N)CC + hydrogen atom, [H]", "bond_dissociation_enthalpy_kcal_per_mol": 133.8}
{"bond": "C-C", "radicals_formed": "[C]#C + [CH2]OC(=O)C(N)CC", "bond_dissociation_enthalpy_kcal_per_mol": 121.0}
{"bond": "C-H", "radicals_formed": "C#CCOC(=O)C(N)C[CH2] + hydrogen atom, [H]", "bond_dissociation_enthalpy_kcal_per_mol": 101.5}
{"bond": "N-H", "radicals_formed": "C#CCOC(=O)C([NH])CC + hydrogen atom, [H]", "bond_dissociation_enthalpy_kcal_per_mol": 101.2}
{"bond": "C-H", "radicals_formed": "C#CCOC(=O)C(N)[CH]C + hydrogen atom, [H]", "bond_dissociation_enthalpy_kcal_per_mol": 99.7}
{"bond": "C-O", "radicals_formed": "C#CC[O] + CCC(N)[C]=O", "bond_dissociation_enthalpy_kcal_per_mol": 99.3}
{"bond": "C-C", "radicals_formed": "C#CCOC(=O)C([CH2])N + methyl radical, [CH3]", "bond_dissociation_enthalpy_kcal_per_mol": 90.3}
{"bond": "C-C", "radicals_formed": "C#CCO[C]=O + CC[CH]N", "bond_dissociation_enthalpy_kcal_per_mol": 87.4}
{"bond": "C-H", "radicals_formed": "C#C[CH]OC(=O)C(N)CC + hydrogen atom, [H]", "bond_dissociation_enthalpy_kcal_per_mol": 87.3}
{"bond": "C-N", "radicals_formed": "C#CCOC(=O)[CH]CC + amino radical, [NH2]", "bond_dissociation_enthalpy_kcal_per_mol": 80.4}
{"bond": "C-H", "radicals_formed": "C#CCOC(=O)[C](N)CC + hydrogen atom, [H]", "bond_dissociation_enthalpy_kcal_per_mol": 78.8}
{"bond": "C-C", "radicals_formed": "C#CCOC(=O)[CH]N + ethyl radical, [CH2]C", "bond_dissociation_enthalpy_kcal_per_mol": 70.1}